Effects of one substituent (computed, gas phase, 298.15 K, ±0.6 kcal/mol):

**Bond dissociation enthalpy**

substituent: molecule | product | bond dissociation enthalpy (kcal/mol)
dimethylamino: CN(C)c1ccc2cccc(C#N)c2c1 | CN(C)c1c[c]c2cccc(C#N)c2c1 + [H] | 113.1
tert-butyl: CC(C)(C)c1ccc2cccc(C#N)c2c1 | CC(C)(C)c1c[c]c2cccc(C#N)c2c1 + [H] | 113.1
aminomethyl: N#Cc1cccc2ccc(CN)cc12 | N#Cc1cccc2[c]cc(CN)cc12 + [H] | 113.2
isopropyl: CC(C)c1ccc2cccc(C#N)c2c1 | CC(C)c1c[c]c2cccc(C#N)c2c1 + [H] | 113.2
cyclopropyl: N#Cc1cccc2ccc(C3CC3)cc12 | N#Cc1cccc2[c]cc(C3CC3)cc12 + [H] | 113.2
ethyl: CCc1ccc2cccc(C#N)c2c1 | CCc1c[c]c2cccc(C#N)c2c1 + [H] | 113.3
methyl: Cc1ccc2cccc(C#N)c2c1 | Cc1c[c]c2cccc(C#N)c2c1 + [H] | 113.3
hydroxymethyl: N#Cc1cccc2ccc(CO)cc12 | N#Cc1cccc2[c]cc(CO)cc12 + [H] | 113.3
vinyl: C=Cc1ccc2cccc(C#N)c2c1 | C=Cc1c[c]c2cccc(C#N)c2c1 + [H] | 113.3
phenyl: N#Cc1cccc2ccc(-c3ccccc3)cc12 | N#Cc1cccc2[c]cc(-c3ccccc3)cc12 + [H] | 113.4
acetyl: CC(=O)c1ccc2cccc(C#N)c2c1 | CC(=O)c1c[c]c2cccc(C#N)c2c1 + [H] | 113.4
amino: N#Cc1cccc2ccc(N)cc12 | N#Cc1cccc2[c]cc(N)cc12 + [H] | 113.4
acetamido: CC(=O)Nc1ccc2cccc(C#N)c2c1 | CC(=O)Nc1c[c]c2cccc(C#N)c2c1 + [H] | 113.4
methylthio: CSc1ccc2cccc(C#N)c2c1 | CSc1c[c]c2cccc(C#N)c2c1 + [H] | 113.4
H: 1-cyanonaphthalene, N#Cc1cccc2ccccc12 | N#Cc1cccc2[c]cccc12 + [H] | 113.5
formyl: N#Cc1cccc2ccc(C=O)cc12 | N#Cc1cccc2[c]cc(C=O)cc12 + [H] | 113.5
methoxy: COc1ccc2cccc(C#N)c2c1 | COc1c[c]c2cccc(C#N)c2c1 + [H] | 113.5
mercapto: N#Cc1cccc2ccc(S)cc12 | N#Cc1cccc2[c]cc(S)cc12 + [H] | 113.6
carbamoyl: N#Cc1cccc2ccc(C(N)=O)cc12 | N#Cc1cccc2[c]cc(C(N)=O)cc12 + [H] | 113.6
bromo: N#Cc1cccc2ccc(Br)cc12 | N#Cc1cccc2[c]cc(Br)cc12 + [H] | 113.6
hydroxy: N#Cc1cccc2ccc(O)cc12 | N#Cc1cccc2[c]cc(O)cc12 + [H] | 113.6
ethynyl: C#Cc1ccc2cccc(C#N)c2c1 | C#Cc1c[c]c2cccc(C#N)c2c1 + [H] | 113.6
methoxycarbonyl: COC(=O)c1ccc2cccc(C#N)c2c1 | COC(=O)c1c[c]c2cccc(C#N)c2c1 + [H] | 113.7
chloro: N#Cc1cccc2ccc(Cl)cc12 | N#Cc1cccc2[c]cc(Cl)cc12 + [H] | 113.7
acetoxy: CC(=O)Oc1ccc2cccc(C#N)c2c1 | CC(=O)Oc1c[c]c2cccc(C#N)c2c1 + [H] | 113.7
carboxy: N#Cc1cccc2ccc(C(=O)O)cc12 | N#Cc1cccc2[c]cc(C(=O)O)cc12 + [H] | 113.8
methylsulfonyl: CS(=O)(=O)c1ccc2cccc(C#N)c2c1 | CS(=O)(=O)c1c[c]c2cccc(C#N)c2c1 + [H] | 113.8
fluoro: N#Cc1cccc2ccc(F)cc12 | N#Cc1cccc2[c]cc(F)cc12 + [H] | 113.9
trifluoromethyl: N#Cc1cccc2ccc(C(F)(F)F)cc12 | N#Cc1cccc2[c]cc(C(F)(F)F)cc12 + [H] | 114.0
cyano: N#Cc1ccc2cccc(C#N)c2c1 | N#Cc1c[c]c2cccc(C#N)c2c1 + [H] | 114.1
nitro: N#Cc1cccc2ccc([N+](=O)[O-])cc12 | N#Cc1cccc2[c]cc([N+](=O)[O-])cc12 + [H] | 114.1

substituent: molecule | product | bond dissociation enthalpy (kcal/mol)
dimethylamino: CN(C)c1cncc(-c2ccccc2)c1 | CN(C)c1[c]ncc(-c2ccccc2)c1 + [H] | 104.7
carbamoyl: NC(=O)c1cncc(-c2ccccc2)c1 | NC(=O)c1[c]ncc(-c2ccccc2)c1 + [H] | 105.0
tert-butyl: CC(C)(C)c1cncc(-c2ccccc2)c1 | CC(C)(C)c1[c]ncc(-c2ccccc2)c1 + [H] | 105.7
methoxy: COc1cncc(-c2ccccc2)c1 | COc1[c]ncc(-c2ccccc2)c1 + [H] | 105.9
acetamido: CC(=O)Nc1cncc(-c2ccccc2)c1 | CC(=O)Nc1[c]ncc(-c2ccccc2)c1 + [H] | 106.1
hydroxy: Oc1cncc(-c2ccccc2)c1 | Oc1[c]ncc(-c2ccccc2)c1 + [H] | 106.4
cyclopropyl: c1ccc(-c2cncc(C3CC3)c2)cc1 | [c]1ncc(-c2ccccc2)cc1C1CC1 + [H] | 106.5
methylthio: CSc1cncc(-c2ccccc2)c1 | CSc1[c]ncc(-c2ccccc2)c1 + [H] | 106.5
acetyl: CC(=O)c1cncc(-c2ccccc2)c1 | CC(=O)c1[c]ncc(-c2ccccc2)c1 + [H] | 106.5
vinyl: C=Cc1cncc(-c2ccccc2)c1 | C=Cc1[c]ncc(-c2ccccc2)c1 + [H] | 106.7
amino: Nc1cncc(-c2ccccc2)c1 | Nc1[c]ncc(-c2ccccc2)c1 + [H] | 106.7
isopropyl: CC(C)c1cncc(-c2ccccc2)c1 | CC(C)c1[c]ncc(-c2ccccc2)c1 + [H] | 106.7
phenyl: c1ccc(-c2cncc(-c3ccccc3)c2)cc1 | [c]1ncc(-c2ccccc2)cc1-c1ccccc1 + [H] | 106.9
methyl: Cc1cncc(-c2ccccc2)c1 | Cc1[c]ncc(-c2ccccc2)c1 + [H] | 107.1
ethyl: CCc1cncc(-c2ccccc2)c1 | CCc1[c]ncc(-c2ccccc2)c1 + [H] | 107.1
aminomethyl: NCc1cncc(-c2ccccc2)c1 | NCc1[c]ncc(-c2ccccc2)c1 + [H] | 107.2
hydroxymethyl: OCc1cncc(-c2ccccc2)c1 | OCc1[c]ncc(-c2ccccc2)c1 + [H] | 107.3
mercapto: Sc1cncc(-c2ccccc2)c1 | Sc1[c]ncc(-c2ccccc2)c1 + [H] | 107.4
H: 3-phenylpyridine, c1ccc(-c2cccnc2)cc1 | [c]1ccc(-c2ccccc2)cn1 + [H] | 107.6
acetoxy: CC(=O)Oc1cncc(-c2ccccc2)c1 | CC(=O)Oc1[c]ncc(-c2ccccc2)c1 + [H] | 108.3
fluoro: Fc1cncc(-c2ccccc2)c1 | Fc1[c]ncc(-c2ccccc2)c1 + [H] | 108.4
methoxycarbonyl: COC(=O)c1cncc(-c2ccccc2)c1 | COC(=O)c1[c]ncc(-c2ccccc2)c1 + [H] | 108.5
trifluoromethyl: FC(F)(F)c1cncc(-c2ccccc2)c1 | FC(F)(F)c1[c]ncc(-c2ccccc2)c1 + [H] | 108.5
ethynyl: C#Cc1cncc(-c2ccccc2)c1 | C#Cc1[c]ncc(-c2ccccc2)c1 + [H] | 108.6
carboxy: O=C(O)c1cncc(-c2ccccc2)c1 | O=C(O)c1[c]ncc(-c2ccccc2)c1 + [H] | 108.6
methylsulfonyl: CS(=O)(=O)c1cncc(-c2ccccc2)c1 | CS(=O)(=O)c1[c]ncc(-c2ccccc2)c1 + [H] | 108.7
bromo: Brc1cncc(-c2ccccc2)c1 | Brc1[c]ncc(-c2ccccc2)c1 + [H] | 108.8
chloro: Clc1cncc(-c2ccccc2)c1 | Clc1[c]ncc(-c2ccccc2)c1 + [H] | 108.9
cyano: N#Cc1cncc(-c2ccccc2)c1 | N#Cc1[c]ncc(-c2ccccc2)c1 + [H] | 109.0
formyl: O=Cc1cncc(-c2ccccc2)c1 | O=Cc1[c]ncc(-c2ccccc2)c1 + [H] | 109.3
nitro: O=[N+]([O-])c1cncc(-c2ccccc2)c1 | O=[N+]([O-])c1[c]ncc(-c2ccccc2)c1 + [H] | 109.6

**Deprotonation enthalpy**

substituent: molecule | product | deprotonation enthalpy (kcal/mol)
nitro: O=[N+]([O-])c1ccnc(O)c1 | O=[N+]([O-])c1ccnc([O-])c1 | 333.5
cyano: N#Cc1ccnc(O)c1 | N#Cc1ccnc([O-])c1 | 334.4
methylsulfonyl: CS(=O)(=O)c1ccnc(O)c1 | CS(=O)(=O)c1ccnc([O-])c1 | 334.6
4-nitrophenyl: O=[N+]([O-])c1ccc(-c2ccnc(O)c2)cc1 | O=[N+]([O-])c1ccc(-c2ccnc([O-])c2)cc1 | 337.8
methylsulfinyl: CS(=O)c1ccnc(O)c1 | CS(=O)c1ccnc([O-])c1 | 338.4
4-cyanophenyl: N#Cc1ccc(-c2ccnc(O)c2)cc1 | N#Cc1ccc(-c2ccnc([O-])c2)cc1 | 338.5
4-(trifluoromethyl)phenyl: Oc1cc(-c2ccc(C(F)(F)F)cc2)ccn1 | [O-]c1cc(-c2ccc(C(F)(F)F)cc2)ccn1 | 340.5
carboxy: O=C(O)c1ccnc(O)c1 | O=C(O)c1ccnc([O-])c1 | 340.7
acetyl: CC(=O)c1ccnc(O)c1 | CC(=O)c1ccnc([O-])c1 | 341.0
4-pyridyl: Oc1cc(-c2ccncc2)ccn1 | [O-]c1cc(-c2ccncc2)ccn1 | 341.1
carbamoyl: NC(=O)c1ccnc(O)c1 | NC(=O)c1ccnc([O-])c1 | 341.2
2-oxopropyl: CC(=O)Cc1ccnc(O)c1 | CC(=O)Cc1ccnc([O-])c1 | 342.3
4-chlorophenyl: Oc1cc(-c2ccc(Cl)cc2)ccn1 | [O-]c1cc(-c2ccc(Cl)cc2)ccn1 | 342.7
fluoro: Oc1cc(F)ccn1 | [O-]c1cc(F)ccn1 | 342.9
chloromethyl: Oc1cc(CCl)ccn1 | [O-]c1cc(CCl)ccn1 | 343.1
ethynyl: C#Cc1ccnc(O)c1 | C#Cc1ccnc([O-])c1 | 343.4
dihydroxyboryl: OB(O)c1ccnc(O)c1 | [O-]c1cc(B(O)O)ccn1 | 343.5
phenoxy: Oc1cc(Oc2ccccc2)ccn1 | [O-]c1cc(Oc2ccccc2)ccn1 | 343.7
mercapto: Oc1cc(S)ccn1 | [O-]c1cc(S)ccn1 | 343.8
silyl: Oc1cc([SiH3])ccn1 | [O-]c1cc([SiH3])ccn1 | 343.8
fluoromethyl: Oc1cc(CF)ccn1 | [O-]c1cc(CF)ccn1 | 344.5
hydroxymethyl: OCc1ccnc(O)c1 | [O-]c1cc(CO)ccn1 | 344.6
dimethylphosphino: CP(C)c1ccnc(O)c1 | CP(C)c1ccnc([O-])c1 | 345.2
oxiranyl: Oc1cc(C2CO2)ccn1 | [O-]c1cc(C2CO2)ccn1 | 345.3
phenyl: Oc1cc(-c2ccccc2)ccn1 | [O-]c1cc(-c2ccccc2)ccn1 | 345.5
methoxymethyl: COCc1ccnc(O)c1 | COCc1ccnc([O-])c1 | 345.8
2-furyl: Oc1cc(-c2ccco2)ccn1 | [O-]c1cc(-c2ccco2)ccn1 | 345.8
vinyl: C=Cc1ccnc(O)c1 | C=Cc1ccnc([O-])c1 | 346.1
benzyl: Oc1cc(Cc2ccccc2)ccn1 | [O-]c1cc(Cc2ccccc2)ccn1 | 346.3
4-methylphenyl: Cc1ccc(-c2ccnc(O)c2)cc1 | Cc1ccc(-c2ccnc([O-])c2)cc1 | 346.3
4-methoxyphenyl: COc1ccc(-c2ccnc(O)c2)cc1 | COc1ccc(-c2ccnc([O-])c2)cc1 | 346.6
isopropenyl: C=C(C)c1ccnc(O)c1 | C=C(C)c1ccnc([O-])c1 | 346.9
allyl: C=CCc1ccnc(O)c1 | C=CCc1ccnc([O-])c1 | 347.5
4-aminophenyl: Nc1ccc(-c2ccnc(O)c2)cc1 | Nc1ccc(-c2ccnc([O-])c2)cc1 | 347.7
methoxy: COc1ccnc(O)c1 | COc1ccnc([O-])c1 | 348.2
cyclobutyl: Oc1cc(C2CCC2)ccn1 | [O-]c1cc(C2CCC2)ccn1 | 348.3
tert-butyl: CC(C)(C)c1ccnc(O)c1 | CC(C)(C)c1ccnc([O-])c1 | 348.6
ethyl: CCc1ccnc(O)c1 | CCc1ccnc([O-])c1 | 349.0
methyl: Cc1ccnc(O)c1 | Cc1ccnc([O-])c1 | 349.1
dimethylamino: CN(C)c1ccnc(O)c1 | CN(C)c1ccnc([O-])c1 | 351.2